Calculated tautomeric equilibria (gas phase, 298.15 K, ±1.9 to 4 kJ/mol)

| tautomer A | tautomer B | ΔH (A to B) (kJ/mol) | ΔG (A to B) (kJ/mol) |
| --- | --- | --- | --- |
| C#CC(C)Oc1cnc(C#Cc2cc(NC(C)=O)ncn2)nc1Cl | C#CC(C)Oc1cnc(C#Cc2cc(=NC(C)=O)nc[nH]2)nc1Cl | 88.0 | 87.8 |
| C#CC(C)Oc1cnc(C#Cc2cc(NC(C)=O)ncn2)nc1Cl | C#CC(C)Oc1cnc(C#Cc2cc(=NC(=C)O)[nH]cn2)nc1Cl | 135.4 | 138.5 |
| C#CC(C)Oc1cnc(C#Cc2cc(NC(C)=O)ncn2)nc1Cl | C#CC(C)Oc1cnc(C#Cc2cc(N=C(C)O)ncn2)nc1Cl | 26.8 | 30.5 |
| C#CC(C)Oc1cnc(C#Cc2cc(NC(C)=O)ncn2)nc1Cl | C#CC(C)Oc1cnc(C#Cc2cc(=NC(C)=O)[nH]cn2)nc1Cl | 35.3 | 37.5 |
| C#CC(CO)c1ncno1 | C#CC(CO)=C1NC=NO1 | 69.4 | 68.0 |
| C#CC(CO)c1ncno1 | C#CC(CO)=C1N=CNO1 | 114.0 | 110.5 |
| C#CC(F)(F)c1c(C)c(C(=O)OC)c2cn[nH]c2c1S(N)(=O)=O | C#CC(F)(F)c1c(C)c(C(=O)OC)c2c[nH]nc2c1S(N)(=O)=O | 44.1 | 44.1 |
| C#CC(F)(F)c1c(C)c(C(=O)OC)c2cn[nH]c2c1S(N)(=O)=O | C#CC(F)(F)C1C(=C)C(C(=O)OC)C2=CN=NC2=C1S(N)(=O)=O | 187.8 | 185.1 |
| C#CC(F)(F)c1c(C)c(C(=O)OC)c2cn[nH]c2c1S(N)(=O)=O | C#CC(F)(F)C1=C(C)C(C(=O)OC)C2=CN=NC2=C1S(N)(=O)=O | 200.5 | 196.0 |
| C#CC(F)(F)c1c(C)c(C(=O)OC)c2cn[nH]c2c1S(N)(=O)=O | C#CC(F)(F)C1C(C)=C(C(=O)OC)C2=CN=NC2=C1S(N)(=O)=O | 160.6 | 156.7 |